# Acidities, computed (gas phase, 298.15 K, ±0.6 kcal/mol)

## CN(C)c1ccc(S(C)(=O)=O)cc1

| ion formed | atom | deprotonation enthalpy (kcal/mol) |
| --- | --- | --- |
| [CH2-]S(=O)(=O)c1ccc(N(C)C)cc1 | C | 367.4 |

## CN(C)c1ccc(S)cc1

| ion formed | atom | deprotonation enthalpy (kcal/mol) |
| --- | --- | --- |
| CN(C)c1ccc([S-])cc1 | S | 343.5 |

## COP(=O)(OC)Oc1ccc(S(C)(=O)=O)cc1

| ion formed | atom | deprotonation enthalpy (kcal/mol) |
| --- | --- | --- |
| [CH2-]S(=O)(=O)c1ccc(OP(=O)(OC)OC)cc1 | C | 360.7 |